Calculated conformers (gas phase, atoms numbered as in the SMILES, hydrogens last, ±0.1 kcal/mol)

C[C@H](c1cc([C@@H](N)N(C)C)ccc1N)[C@H]1CCN[C@H]2CCCS[C@H]12:

conformer	shape	energy above the lowest (kcal/mol)
1	C1-C2-C3-C4 -43°; C4-C5-C6-N7 -37°; C5-C6-N7-H31 -57°; C5-C6-N8-C9 -57°; C12-C13-N14-H41 -19°; C2 on C15 equatorial; C20 on C19 equatorial; S23 on C24 equatorial; N18 on C19 equatorial; C15 on C24 equatorial	0.00
2	C1-C2-C3-C4 -44°; C4-C5-C6-N7 168°; C5-C6-N7-H31 -52°; C5-C6-N8-C9 172°; C12-C13-N14-H41 -150°; C2 on C15 equatorial; C20 on C19 equatorial; S23 on C24 equatorial; N18 on C19 equatorial; C15 on C24 equatorial	1.52
3	C1-C2-C3-C4 -21°; C4-C5-C6-N7 -18°; C5-C6-N7-H31 -46°; C5-C6-N8-C9 172°; C12-C13-N14-H41 -19°; C2 on C15 equatorial; C20 on C19 equatorial; S23 on C24 equatorial; N18 on C19 equatorial; C15 on C24 equatorial	4.91
4	C1-C2-C3-C4 -45°; C4-C5-C6-N7 166°; C5-C6-N7-H31 -51°; C5-C6-N8-C9 -61°; C12-C13-N14-H41 -148°	6.66
5	C1-C2-C3-C4 116°; C4-C5-C6-N7 17°; C5-C6-N7-H31 -177°; C5-C6-N8-C9 167°; C12-C13-N14-H41 25°; C2 on C15 equatorial; C20 on C19 equatorial; S23 on C24 equatorial; N18 on C19 equatorial; C15 on C24 equatorial	7.07

C[Si](C)(C)[C@H]1CC[C@H](N(O)B(O)O)[C@H]2CCCC[C@H]21:

conformer	shape	energy above the lowest (kcal/mol)
1	C1-Si2-C5-C6 75°; C7-C8-N9-O10 -63°; C8-N9-O10-H35 -90°; C8-N9-B11-O12 20°; N9-B11-O12-H36 178°; Si2 on C5 equatorial; N9 on C8 equatorial; C15 on C14 equatorial; C18 on C19 axial; C8 on C14 axial; C5 on C19 equatorial; hydrogen bond O13-H···O10 2.23 Å	0.00
2	C1-Si2-C5-C6 -167°; C7-C8-N9-O10 143°; C8-N9-O10-H35 -94°; C8-N9-B11-O12 23°; N9-B11-O12-H36 179°; Si2 on C5 equatorial; N9 on C8 equatorial; C15 on C14 equatorial; C18 on C19 axial; C8 on C14 axial; C5 on C19 equatorial; hydrogen bond O13-H···O10 2.18 Å	2.33
3	C1-Si2-C5-C6 -167°; C7-C8-N9-O10 127°; C8-N9-O10-H35 81°; C8-N9-B11-O12 -3°; N9-B11-O12-H36 178°; Si2 on C5 equatorial; N9 on C8 equatorial; C15 on C14 equatorial; C18 on C19 axial; C8 on C14 axial; C5 on C19 equatorial; hydrogen bond O13-H···O10 2.23 Å	2.89
4	C1-Si2-C5-C6 -44°; C7-C8-N9-O10 -68°; C8-N9-O10-H35 175°; C8-N9-B11-O12 -179°; N9-B11-O12-H36 179°; Si2 on C5 equatorial; N9 on C8 equatorial; C15 on C14 equatorial; C18 on C19 axial; C8 on C14 axial; C5 on C19 equatorial; hydrogen bond O10-H···O12 2.06 Å	4.41
5	C1-Si2-C5-C6 74°; C7-C8-N9-O10 -70°; C8-N9-O10-H35 106°; C8-N9-B11-O12 176°; N9-B11-O12-H36 -178°; Si2 on C5 equatorial; N9 on C8 equatorial; C15 on C14 equatorial; C18 on C19 axial; C8 on C14 axial; C5 on C19 equatorial	5.64

C[Si](C)(C)[C@H]1CC[C@H](N(O)B(O)O)[C@@H]2CCCC[C@H]21:

conformer	shape	energy above the lowest (kcal/mol)
1	C1-Si2-C5-C6 172°; C7-C8-N9-O10 -54°; C8-N9-O10-H35 -89°; C8-N9-B11-O12 -164°; N9-B11-O12-H36 6°; hydrogen bond O12-H···O10 2.22 Å	0.00
2	C1-Si2-C5-C6 -180°; C7-C8-N9-O10 -152°; C8-N9-O10-H35 95°; C8-N9-B11-O12 -26°; N9-B11-O12-H36 -179°; hydrogen bond O13-H···O10 2.13 Å	4.02
3	C1-Si2-C5-C6 151°; C7-C8-N9-O10 -58°; C8-N9-O10-H35 177°; C8-N9-B11-O12 180°; N9-B11-O12-H36 -180°; hydrogen bond O10-H···O12 2.02 Å	5.72